## Computed conformers (gas phase, atoms numbered as in the SMILES, hydrogens last, from a machine-learned potential, ±0.4 kJ/mol)

### O=C=C/C=C/[N+](=O)[O-]

{"conformer": "1", "shape": "C2-C3-C4-C5 -180°; C4-C5-N6-O7 0°", "energy_above_the_lowest_kj_per_mol": 0.00}
{"conformer": "2", "shape": "C2-C3-C4-C5 0°; C4-C5-N6-O7 1°", "energy_above_the_lowest_kj_per_mol": 6.99}

### O=C=C/C=C\c1ccc(Cl)cc1

{"conformer": "1", "shape": "C2-C3-C4-C5 180°; C4-C5-C6-C7 -90°", "energy_above_the_lowest_kj_per_mol": 0.00}
{"conformer": "2", "shape": "C2-C3-C4-C5 -16°; C4-C5-C6-C7 -48°", "energy_above_the_lowest_kj_per_mol": 1.13}

### Br/C=C/C=C/C=C\C1CC1

{"conformer": "1", "shape": "C2-C3-C4-C5 -180°; C4-C5-C6-C7 180°; C6-C7-C8-C9 56°", "energy_above_the_lowest_kj_per_mol": 0.00}
{"conformer": "2", "shape": "C2-C3-C4-C5 -180°; C4-C5-C6-C7 179°; C6-C7-C8-C9 145°", "energy_above_the_lowest_kj_per_mol": 0.55}
{"conformer": "3", "shape": "C2-C3-C4-C5 180°; C4-C5-C6-C7 -28°; C6-C7-C8-C9 -122°", "energy_above_the_lowest_kj_per_mol": 12.16}
{"conformer": "4", "shape": "C2-C3-C4-C5 32°; C4-C5-C6-C7 -178°; C6-C7-C8-C9 -148°", "energy_above_the_lowest_kj_per_mol": 13.26}
{"conformer": "5", "shape": "C2-C3-C4-C5 -32°; C4-C5-C6-C7 179°; C6-C7-C8-C9 -36°", "energy_above_the_lowest_kj_per_mol": 18.19}

### Br/C=C/C=C\C=C/C1CC1

{"conformer": "1", "shape": "C2-C3-C4-C5 -173°; C4-C5-C6-C7 50°; C6-C7-C8-C9 -135°", "energy_above_the_lowest_kj_per_mol": 0.00}
{"conformer": "2", "shape": "C2-C3-C4-C5 180°; C4-C5-C6-C7 -179°; C6-C7-C8-C9 -58°", "energy_above_the_lowest_kj_per_mol": 1.42}
{"conformer": "3", "shape": "C2-C3-C4-C5 -180°; C4-C5-C6-C7 -180°; C6-C7-C8-C9 -147°", "energy_above_the_lowest_kj_per_mol": 1.74}
{"conformer": "4", "shape": "C2-C3-C4-C5 -40°; C4-C5-C6-C7 171°; C6-C7-C8-C9 76°", "energy_above_the_lowest_kj_per_mol": 13.77}
{"conformer": "5", "shape": "C2-C3-C4-C5 -42°; C4-C5-C6-C7 175°; C6-C7-C8-C9 -79°", "energy_above_the_lowest_kj_per_mol": 14.77}